Computed isomers (gas phase, 298.15 K, machine-learned potential, ±1.3 kJ/mol)

C15H28BrN3O3S:

isomer: ΔH relative to the lowest isomer listed (kJ/mol)
- CO[C@@H]1N[C@@H]2CC[C@@](C)(Br)[C@@]2(NS(=O)(=O)[C@@H]2CC[C@@H](C)C2)[C@H]1N: 66
- CO[C@@H]1N[C@@H]2CC[C@](C)(Br)[C@@]2(NS(=O)(=O)[C@H]2CC[C@H](C)C2)[C@@H]1N: 76
- CO[C@@H]1N[C@@H]2CC[C@](C)(Br)[C@@]2(NS(=O)(=O)[C@H]2CC[C@H](C)C2)[C@H]1N: 80
- CO[C@@H]1N[C@@H]2CC[C@@](C)(Br)[C@]2(NS(=O)(=O)[C@@H]2CC[C@@H](C)C2)[C@H]1N: 0

C12H20FNO4S:

- CS(=O)(=O)[C@@H]1CCC[C@@H]([C@H](F)C(=O)[C@@H]2CCOC2)N1: 0
- CS(=O)(=O)[C@@H]1CCC[C@@H]([C@@H](F)C(=O)[C@@H]2CCOC2)N1: 6
- CS(=O)(=O)[C@@H]1CCC[C@@H]([C@H](F)C(=O)[C@H]2CCOC2)N1: 2
- CS(=O)(=O)[C@@H]1CCC[C@H]([C@@H](F)C(=O)[C@@H]2CCOC2)N1: 2

C8H10O4:

- O=C(O)[C@@H]1C[C@H](C2CC2)OC1=O: 0
- O=C(O)[C@@H]1C[C@@H](C2CC2)OC1=O: 2

C20H21NO2:

- CO[C@@]1(C#Cc2cccc3ccncc23)C[C@@H]2CCCC[C@@H]2O1: 0
- CO[C@@]1(C#Cc2cccc3ccncc23)C[C@H]2CCCC[C@H]2O1: 7
- CO[C@@]1(C#Cc2cccc3ccncc23)C[C@@H]2CCCC[C@H]2O1: 9
- CO[C@@]1(C#Cc2cccc3ccncc23)C[C@H]2CCCC[C@@H]2O1: 7